Isomers (computed, gas phase, 298.15 K):

C13H21N5O3Si (±1.3 kJ/mol):

| isomer | relative enthalpy (kJ/mol) |
| --- | --- |
| C[Si](C)(C)[C@@H]1C[C@H](/C(=N/c2ncccn2)[N+](=O)[O-])[C@H](CO)N1 | 8.6 |
| C[Si](C)(C)[C@@H]1C[C@@H](/C(=N/c2ncccn2)[N+](=O)[O-])[C@@H](CO)N1 | 2.8 |
| C[Si](C)(C)[C@@H]1C[C@@H](/C(=N/c2ncccn2)[N+](=O)[O-])[C@H](CO)N1 | 2.2 |
| C[Si](C)(C)[C@@H]1C[C@H](/C(=N/c2ncccn2)[N+](=O)[O-])[C@@H](CO)N1 | 0.0 |

C7H7F3O2 (±0.9 kJ/mol):

| isomer | relative enthalpy (kJ/mol) |
| --- | --- |
| C=C/C=C\[C@@H](C=O)OC(F)(F)F | 6.7 |
| C=C/C=C/[C@@H](C=O)OC(F)(F)F | 0.0 |

C9H7BrO2 (±2 kJ/mol):

| isomer | relative enthalpy (kJ/mol) |
| --- | --- |
| C=C/C=C(/C(=O)Br)c1ccco1 | 149.9 |
| O=CCC(=O)c1cccc(Br)c1 | 42.3 |
| O=Cc1cccc(C(=O)CBr)c1 | 29.1 |
| O=C(Br)C(=O)Cc1ccccc1 | 27.3 |
| O=C(Br)CC(=O)c1ccccc1 | 0.0 |

C6H8F2OS (±0.8 kJ/mol):

| isomer | relative enthalpy (kJ/mol) |
| --- | --- |
| C=C[C@@H](O)S/C=C\C(F)F | 3.1 |
| C=C[C@@H](O)S/C=C/C(F)F | 0.0 |

C9H17NO (±0.9 kJ/mol):

| isomer | relative enthalpy (kJ/mol) |
| --- | --- |
| CC(=O)[C@@H]1CCCC[C@@H]1CN | 12.4 |
| CC(=O)[C@@H]1CCCC[C@H]1CN | 0.0 |

C10H14ClN9O2S2 (±1.4 kJ/mol):

| isomer | relative enthalpy (kJ/mol) |
| --- | --- |
| N[C@@H]1[C@H](S)CCN[C@@H]1OC(=O)n1nnc(CSc2n[nH]nc2Cl)n1 | 34.7 |
| N[C@@H]1[C@@H](S)CCN[C@H]1OC(=O)n1nnc(CSc2n[nH]nc2Cl)n1 | 29.3 |
| N[C@H]1[C@@H](OC(=O)n2nnc(CSc3n[nH]nc3Cl)n2)NCC[C@@H]1S | 12.5 |
| N[C@@H]1[C@@H](OC(=O)n2nnc(CSc3n[nH]nc3Cl)n2)NCC[C@@H]1S | 0.0 |

C10H19NO3S (±1 kJ/mol):

| isomer | relative enthalpy (kJ/mol) |
| --- | --- |
| CO[C@@H]1C[C@@H]2[C@H](O)CC[C@]2(NO)CCS1 | 11.0 |
| CO[C@@H]1C[C@@H]2[C@@H](O)CC[C@]2(NO)CCS1 | 10.1 |
| CO[C@@H]1C[C@@H]2[C@@H](O)CC[C@@]2(NO)CCS1 | 4.5 |
| CO[C@@H]1C[C@@H]2[C@H](O)CC[C@@]2(NO)CCS1 | 0.0 |

C11H19Br (±0.9 kJ/mol):

| isomer | relative enthalpy (kJ/mol) |
| --- | --- |
| C=C[C@@H](Br)C[C@@H](C=C)C(C)(C)C | 0.6 |
| C=C[C@@H](Br)C[C@H](C=C)C(C)(C)C | 0.0 |